Reaction thermochemistry, computed (gas phase, 298.15 K, machine-learned potential, ±2 kJ/mol)

{"reaction": "CCP(C)c1nnsn1 + chlorine (ClCl) -> CC(Cl)P(C)c1nnsn1 + hydrogen chloride (Cl)", "type": "chlorination of a saturated carbon", "heat_of_reaction_kj_per_mol": -123, "delta_g_kj_per_mol": -118, "log10_k": 20.7}
{"reaction": "NC(CCO)=NO + hydrogen ([H][H]) -> NC(CCO)NO", "type": "hydrogenation of the C=N bond", "heat_of_reaction_kj_per_mol": -22, "delta_g_kj_per_mol": 16, "log10_k": -2.7}